Computed electron affinities of radicals (gas phase, 298.15 K, ±0.4 kcal/mol)

| radical | anion | electron affinity (kcal/mol) |
| --- | --- | --- |
| [O]CCC=C[N+](=O)[O-] | O=[N+]([O-])C=CCC[O-] | 58.6 |
| [C]#CC=CC1CC1 | [C-]#CC=CC1CC1 | 67.7 |
| [C]#CC=CC(C)(C)C | [C-]#CC=CC(C)(C)C | 70.6 |
| [C]#CC=C | [C-]#CC=C | 71.1 |
| O=[N+]([O-])C=C[S] | O=[N+]([O-])C=C[S-] | 76.6 |
| [C]#CC=CC(=O)OC | [C-]#CC=CC(=O)OC | 82.8 |
| [C]#CC=CC#N | [C-]#CC=CC#N | 90.5 |